Bond strengths, calculated (isolated molecules, 298.15 K, machine-learned potential, ±2 kJ/mol)

**C=CCOC(NC)Nc1cccc(NC(F)F)c1**

bond  radicals formed                                         bond dissociation enthalpy (kJ/mol)
C-O   allyl radical ([CH2]C=C) + CNC([O])Nc1cccc(NC(F)F)c1    296.7
C-N   C=CCO[CH]NC + [NH]c1cccc(NC(F)F)c1                      318.7
C-H   C=C[CH]OC(NC)Nc1cccc(NC(F)F)c1 + hydrogen atom ([H])    337.6
C-N   C=CCOC(NC)Nc1cccc([NH])c1 + F[CH]F                      354.2
C-N   C=CCO[CH]Nc1cccc(NC(F)F)c1 + C[NH]                      356.6
C-N   C=CCOC([NH])Nc1cccc(NC(F)F)c1 + methyl radical ([CH3])  358.2
C-O   C=CC[O] + CN[CH]Nc1cccc(NC(F)F)c1                       360.9
N-H   C=CCOC(NC)Nc1cccc([N]C(F)F)c1 + hydrogen atom ([H])     379.3
N-H   C=CCOC([N]c1cccc(NC(F)F)c1)NC + hydrogen atom ([H])     385.2
C-H   [CH2]NC(Nc1cccc(NC(F)F)c1)OCC=C + hydrogen atom ([H])   396.6
C-H   C=CCO[C](NC)Nc1cccc(NC(F)F)c1 + hydrogen atom ([H])     397.5
N-H   C=CCOC([N]C)Nc1cccc(NC(F)F)c1 + hydrogen atom ([H])     407.5
C-C   vinyl radical ([CH]=C) + [CH2]OC(NC)Nc1cccc(NC(F)F)c1   416.1
C-H   C=CCOC(NC)Nc1cccc(N[C](F)F)c1 + hydrogen atom ([H])     420.7
C-N   C=CCOC([NH])NC + FC(F)Nc1c[c]ccc1                       436.9
C-N   C=CCOC(NC)Nc1c[c]ccc1 + [NH]C(F)F                       442.3
C-H   C=[C]COC(NC)Nc1cccc(NC(F)F)c1 + hydrogen atom ([H])     457.6
C-H   C=CCOC(NC)Nc1[c]c(NC(F)F)ccc1 + hydrogen atom ([H])     470.0
C-H   [CH]=CCOC(NC)Nc1cccc(NC(F)F)c1 + hydrogen atom ([H])    471.0
C-H   C=CCOC(NC)Nc1c[c]cc(NC(F)F)c1 + hydrogen atom ([H])     471.0
C-H   C=CCOC(NC)Nc1[c]ccc(NC(F)F)c1 + hydrogen atom ([H])     477.3
C-H   C=CCOC(NC)Nc1cc[c]c(NC(F)F)c1 + hydrogen atom ([H])     478.8
C-F   C=CCOC(NC)Nc1cccc(N[CH]F)c1 + fluorine atom ([F])       501.1

**O=COCCOC(F)(F)F**

bond  radicals formed                           bond dissociation enthalpy (kJ/mol)
C-C   [CH2]OC=O + [CH2]OC(F)(F)F                374.7
C-O   [O]C=O + [CH2]COC(F)(F)F                  382.0
C-O   [CH2]COC=O + [O]C(F)(F)F                  411.8
C-H   O=COC[CH]OC(F)(F)F + hydrogen atom ([H])  412.1
C-H   O=CO[CH]COC(F)(F)F + hydrogen atom ([H])  413.4
C-H   O=[C]OCCOC(F)(F)F + hydrogen atom ([H])   418.4
C-O   formyl radical ([CH]=O) + [O]CCOC(F)(F)F  418.9
C-O   [O]CCOC=O + F[C](F)F                      438.8
C-F   O=COCCO[C](F)F + fluorine atom ([F])      537.0

**O=C(O)CC(=O)OCO**

bond  radicals formed                               bond dissociation enthalpy (kJ/mol)
C-C   O=[C]O + [CH2]C(=O)OCO                        360.2
C-C   [CH2]C(=O)O + O=[C]OCO                        367.6
C-H   O=C(O)[CH]C(=O)OCO + hydrogen atom ([H])      391.1
C-O   [O]C(=O)CC(=O)O + [CH2]O                      396.1
C-H   O=C(O)CC(=O)O[CH]O + hydrogen atom ([H])      413.4
C-O   O=[C]CC(=O)O + [O]CO                          416.1
C-O   [CH2]OC(=O)CC(=O)O + hydroxyl radical ([OH])  423.0
O-H   [O]COC(=O)CC(=O)O + hydrogen atom ([H])       449.7
C-O   O=[C]CC(=O)OCO + hydroxyl radical ([OH])      457.3
O-H   [O]C(=O)CC(=O)OCO + hydrogen atom ([H])       464.3

**C#CC1CNCS1**

bond  radicals formed                      bond dissociation enthalpy (kJ/mol)
C-H   C#C[C]1CNCS1 + hydrogen atom ([H])   340.3
C-H   C#CC1CN[CH]S1 + hydrogen atom ([H])  384.2
N-H   C#CC1C[N]CS1 + hydrogen atom ([H])   397.6
C-H   C#CC1[CH]NCS1 + hydrogen atom ([H])  400.7
C-C   [C]#C + [CH]1CNCS1                   483.0
C-H   [C]#CC1CNCS1 + hydrogen atom ([H])   550.3

**CC(=O)Nc1c(O)c(N)cc2c(Br)noc12**

bond  radicals formed                                           bond dissociation enthalpy (kJ/mol)
C-N   acetyl radical (C[C]=O) + [NH]c1c(O)c(N)cc2c(Br)noc12     334.0
C-Br  CC(=O)Nc1c(O)c(N)cc2[c]noc12 + bromine atom ([Br])        349.7
O-H   CC(=O)Nc1c([O])c(N)cc2c(Br)noc12 + hydrogen atom ([H])    350.1
N-H   CC(=O)Nc1c(O)c([NH])cc2c(Br)noc12 + hydrogen atom ([H])   378.8
C-C   methyl radical ([CH3]) + Nc1cc2c(Br)noc2c(N[C]=O)c1O      389.6
N-H   CC(=O)[N]c1c(O)c(N)cc2c(Br)noc12 + hydrogen atom ([H])    395.8
C-H   [CH2]C(=O)Nc1c(O)c(N)cc2c(Br)noc12 + hydrogen atom ([H])  409.8
C-N   CC(=O)Nc1c(O)[c]cc2c(Br)noc12 + amino radical ([NH2])     449.6
C-H   CC(=O)Nc1c(O)c(N)[c]c2c(Br)noc12 + hydrogen atom ([H])    485.9
C-O   CC(=O)Nc1[c]c(N)cc2c(Br)noc12 + hydroxyl radical ([OH])   490.5
C-N   CC([NH])=O + Nc1cc2c(Br)noc2[c]c1O                        494.8

**CS(=O)(=O)c1cccc(C(=O)NCC#N)c1**

bond  radicals formed                                           bond dissociation enthalpy (kJ/mol)
C-S   methyl radical ([CH3]) + N#CCNC(=O)c1cccc([S](=O)=O)c1    302.4
C-S   C[S](=O)=O + N#CCNC(=O)c1c[c]ccc1                         346.5
C-N   CS(=O)(=O)c1cccc(C([NH])=O)c1 + [CH2]C#N                  351.7
C-H   CS(=O)(=O)c1cccc(C(=O)N[CH]C#N)c1 + hydrogen atom ([H])   354.9
C-N   CS(=O)(=O)c1cccc([C]=O)c1 + N#CC[NH]                      406.0
C-C   CS(=O)(=O)c1c[c]ccc1 + N#CCN[C]=O                         428.8
C-H   [CH2]S(=O)(=O)c1cccc(C(=O)NCC#N)c1 + hydrogen atom ([H])  436.7
N-H   CS(=O)(=O)c1cccc(C(=O)[N]CC#N)c1 + hydrogen atom ([H])    451.3
C-C   [CH2]NC(=O)c1cccc(S(C)(=O)=O)c1 + [C]#N                   456.4
C-H   CS(=O)(=O)c1cc[c]c(C(=O)NCC#N)c1 + hydrogen atom ([H])    469.3
C-H   CS(=O)(=O)c1[c]c(C(=O)NCC#N)ccc1 + hydrogen atom ([H])    471.2
C-H   CS(=O)(=O)c1c[c]cc(C(=O)NCC#N)c1 + hydrogen atom ([H])    475.3
C-H   CS(=O)(=O)c1[c]ccc(C(=O)NCC#N)c1 + hydrogen atom ([H])    479.7

**CC(C)c1cccc(C2CC2)n1**

bond  radicals formed                                 bond dissociation enthalpy (kJ/mol)
C-C   methyl radical ([CH3]) + C[CH]c1cccc(C2CC2)n1   319.3
C-H   C[C](C)c1cccc(C2CC2)n1 + hydrogen atom ([H])    358.8
C-C   isopropyl radical (C[CH]C) + [c]1cccc(C2CC2)n1  412.7
C-H   CC(C)c1cccc([C]2CC2)n1 + hydrogen atom ([H])    420.5
C-H   [CH2]C(C)c1cccc(C2CC2)n1 + hydrogen atom ([H])  423.6
C-C   CC(C)c1ccc[c]n1 + [CH]1CC1                      458.3
C-H   CC(C)c1cccc(C2[CH]C2)n1 + hydrogen atom ([H])   459.4
C-H   CC(C)c1c[c]cc(C2CC2)n1 + hydrogen atom ([H])    467.2
C-H   CC(C)c1[c]ccc(C2CC2)n1 + hydrogen atom ([H])    471.4
C-H   CC(C)c1cc[c]c(C2CC2)n1 + hydrogen atom ([H])    473.8

**CC(=O)Oc1ccncc1N**

bond  radicals formed                             bond dissociation enthalpy (kJ/mol)
C-O   acetyl radical (C[C]=O) + Nc1cnccc1[O]      291.0
N-H   CC(=O)Oc1ccncc1[NH] + hydrogen atom ([H])   385.5
C-C   methyl radical ([CH3]) + Nc1cnccc1O[C]=O    393.9
C-H   [CH2]C(=O)Oc1ccncc1N + hydrogen atom ([H])  412.4
C-O   CC([O])=O + Nc1[c]ccnc1                     422.0
C-N   CC(=O)Oc1[c]cncc1 + amino radical ([NH2])   442.2
C-H   CC(=O)Oc1ccn[c]c1N + hydrogen atom ([H])    446.4
C-H   CC(=O)Oc1c[c]ncc1N + hydrogen atom ([H])    454.6
C-H   CC(=O)Oc1[c]cncc1N + hydrogen atom ([H])    479.9